Computed deprotonation enthalpies (gas phase, 298.15 K, from a machine-learned potential, ±2 kJ/mol):

NC(=O)C1CCC(=O)CC1:

ion formed	atom	deprotonation enthalpy (kJ/mol)
[NH-]C(=O)C1CCC(=O)CC1	N	1466.1
NC(=O)C1C[CH-]C(=O)CC1	C	1519.1
NC(=O)[C-]1CCC(=O)CC1	C	1531.1

NC(=O)C1CCCCC1=O:

ion formed	atom	deprotonation enthalpy (kJ/mol)
NC(=O)[C-]1CCCCC1=O	C	1426.7
NC(=O)C1CCC[CH-]C1=O	C	1474.8
[NH-]C(=O)C1CCCCC1=O	N	1475.1

NC1CC(Br)CCC1=O:

ion formed	atom	deprotonation enthalpy (kJ/mol)
NC1CC(Br)C[CH-]C1=O	C	1489.0
N[C-]1CC(Br)CCC1=O	C	1491.9
[NH-]C1CC(Br)CCC1=O	N	1565.8

NC1CC(C(F)(F)F)CCC1=O:

ion formed	atom	deprotonation enthalpy (kJ/mol)
NC1CC(C(F)(F)F)C[CH-]C1=O	C	1488.9
N[C-]1CC(C(F)(F)F)CCC1=O	C	1492.6
[NH-]C1CC(C(F)(F)F)CCC1=O	N	1562.9

NC1CC(C=O)CCC1=O:

ion formed	atom	deprotonation enthalpy (kJ/mol)
NC1C[C-](C=O)CCC1=O	C	1476.5
N[C-]1CC(C=O)CCC1=O	C	1497.9
NC1CC(C=O)C[CH-]C1=O	C	1500.2
[NH-]C1CC(C=O)CCC1=O	N	1575.0

NC1CC(Cl)CCC1=O:

ion formed	atom	deprotonation enthalpy (kJ/mol)
NC1CC(Cl)C[CH-]C1=O	C	1492.0
N[C-]1CC(Cl)CCC1=O	C	1495.3
[NH-]C1CC(Cl)CCC1=O	N	1568.5

NC1CC(F)CCC1=O:

ion formed	atom	deprotonation enthalpy (kJ/mol)
N[C-]1CC(F)CCC1=O	C	1502.9
NC1CC(F)C[CH-]C1=O	C	1505.6
[NH-]C1CC(F)CCC1=O	N	1576.7

NC1CC(O)CCC1=O:

ion formed	atom	deprotonation enthalpy (kJ/mol)
NC1CC(O)C[CH-]C1=O	C	1501.4
N[C-]1CC(O)CCC1=O	C	1513.7
NC1CC([O-])CCC1=O	O	1520.1
[NH-]C1CC(O)CCC1=O	N	1537.0